## Reaction thermochemistry (calculated, gas phase, 298.15 K, machine-learned potential, ±3 kJ/mol)

{"reaction": "NC1CCCC1C(F)F + C = CC1CCCC1N + FCF", "type": "exchange of groups with methane", "heat_of_reaction_kj_per_mol": 42.0}
{"reaction": "NC1CCCC1C(F)F + ClCl = NC1CCCC1C(F)(F)Cl + Cl", "type": "chlorination of a saturated carbon", "heat_of_reaction_kj_per_mol": -129.0}
{"reaction": "NC1CCCC2CCC12 + ClCl = NC1CCCC2C(Cl)CC12 + Cl", "type": "chlorination of a saturated carbon", "heat_of_reaction_kj_per_mol": -138.2}
{"reaction": "NC1CCCC2CCC12 + ClCl = NC1CC(Cl)CC2CCC12 + Cl", "type": "chlorination of a saturated carbon", "heat_of_reaction_kj_per_mol": -134.1}
{"reaction": "NC1CCCCCC1 + ClCl = NC1CCCCC(Cl)C1 + Cl", "type": "chlorination of a saturated carbon", "heat_of_reaction_kj_per_mol": -134.4}
{"reaction": "NC1CCCCCC1 + ClCl = NC1CCCCCC1Cl + Cl", "type": "chlorination of a saturated carbon", "heat_of_reaction_kj_per_mol": -134.2}
{"reaction": "NC1CCCCCS1 + ClCl = NC1CCCC(Cl)CS1 + Cl", "type": "chlorination of a saturated carbon", "heat_of_reaction_kj_per_mol": -135.8}
{"reaction": "NC1CCCCCS1 + ClCl = NC1(Cl)CCCCCS1 + Cl", "type": "chlorination of a saturated carbon", "heat_of_reaction_kj_per_mol": -139.9}
{"reaction": "NC1CCCCNC1 + ClCl = NC1CNCCCC1Cl + Cl", "type": "chlorination of a saturated carbon", "heat_of_reaction_kj_per_mol": -133.7}
{"reaction": "NC1CCCCNC1 + ClCl = NC1CCCC(Cl)NC1 + Cl", "type": "chlorination of a saturated carbon", "heat_of_reaction_kj_per_mol": -147.3}
{"reaction": "NC1CCCCS1 + ClCl = NC1CCC(Cl)CS1 + Cl", "type": "chlorination of a saturated carbon", "heat_of_reaction_kj_per_mol": -133.4}
{"reaction": "NC1CCCCS1 + OO = NC1CCCCS1=O + O", "type": "oxidation of the sulfur atom with hydrogen peroxide", "heat_of_reaction_kj_per_mol": -223.3}